## Bonds broken and formed, computed (gas phase, 298.15 K, bond dissociation enthalpies in kJ/mol, ±2 kJ/mol)

C=C=CCc1ccccc1 + BrBr → BrCc1ccccc1 + C=C=CBr; broken C-C in C=C=CCc1ccccc1 281, Br-Br in BrBr 192; formed C-Br in BrCc1ccccc1 245, C-Br in C=C=CBr 240; ΔH 473 - 485 = -12 kJ/mol

NC(CS)CC(=O)O + S → NC(CS)CS + O=CO; broken C-C in NC(CS)CC(=O)O 395, S-H in S 380; formed C-S in NC(CS)CS 316, C-H in O=CO 412; ΔH 775 - 728 = 47 kJ/mol

O=CC(O)C(O)Oc1ccccc1 + OO → O=C(O)C(O)C(O)Oc1ccccc1 + O; broken C-H in O=CC(O)C(O)Oc1ccccc1 383, O-O in OO 210; formed C-O in O=C(O)C(O)C(O)Oc1ccccc1 463, H-O in O 496; ΔH 593 - 959 = -366 kJ/mol